Conformers (computed, gas phase, atoms numbered as in the SMILES, hydrogens last, from a machine-learned potential, ±0.004 eV)

ClC[N@@]1C[C@H]1Cc1ccccc1

| conformer | shape | ΔE (eV) |
| --- | --- | --- |
| 1 | Cl1-C2-N3-C4 -153°; C4-C5-C6-C7 -94°; C5-C6-C7-C8 93° | 0.000 |
| 2 | Cl1-C2-N3-C4 -151°; C4-C5-C6-C7 -89°; C5-C6-C7-C8 96° | 0.000 |
| 3 | Cl1-C2-N3-C4 87°; C4-C5-C6-C7 141°; C5-C6-C7-C8 -126° | 0.025 |
| 4 | Cl1-C2-N3-C4 86°; C4-C5-C6-C7 150°; C5-C6-C7-C8 71° | 0.025 |
| 5 | Cl1-C2-N3-C4 90°; C4-C5-C6-C7 -96°; C5-C6-C7-C8 -88° | 0.029 |

N#C[C@@H](O)Cc1ccc(F)cc1

| conformer | shape | ΔE (eV) |
| --- | --- | --- |
| 1 | C2-C3-O4-H14 67°; C2-C3-C5-C6 -67°; C3-C5-C6-C7 87° | 0.000 |
| 2 | C2-C3-O4-H14 -56°; C2-C3-C5-C6 65°; C3-C5-C6-C7 89° | 0.047 |
| 3 | C2-C3-O4-H14 178°; C2-C3-C5-C6 179°; C3-C5-C6-C7 94° | 0.065 |
| 4 | C2-C3-O4-H14 -53°; C2-C3-C5-C6 -58°; C3-C5-C6-C7 96° | 0.067 |
| 5 | C2-C3-O4-H14 56°; C2-C3-C5-C6 172°; C3-C5-C6-C7 -88° | 0.099 |